# Computed conformers (isolated molecules, atoms numbered as in the SMILES, hydrogens last, machine-learned potential, ±0.1 kcal/mol)

## Oc1nccc(C(F)(F)F)n1

conformer: shape | relative energy (kcal/mol)
- 1: H12-O1-C2-N3 -180°; C5-C6-C7-F8 120° | 0.00
- 2: H12-O1-C2-N3 0°; C5-C6-C7-F8 120° | 0.10

14
Oc1nccc(C(F)(F)F)n1 conformer 1, 0.00 kcal/mol
O -2.6002 -0.8644 -1.1800
C -1.4514 -0.7616 -0.5113
N -1.1359 -1.8109 0.2457
C 0.0092 -1.7074 0.9091
C 0.8352 -0.5882 0.8339
C 0.3840 0.4264 0.0148
C 1.1589 1.7116 -0.1730
F 1.4988 1.8840 -1.4486
F 0.4377 2.7649 0.2036
F 2.2814 1.7070 0.5501
N -0.7560 0.3595 -0.6679
H -2.7021 -0.0485 -1.6826
H 0.2786 -2.5528 1.5281
H 1.7618 -0.5194 1.3780

14
Oc1nccc(C(F)(F)F)n1 conformer 2, 0.10 kcal/mol
O -0.0428 -2.6923 1.1970
C -0.2972 -1.4790 0.7063
N -1.5645 -1.0618 0.7470
C -1.7902 0.1510 0.2519
C -0.7789 0.9433 -0.2778
C 0.4857 0.3837 -0.2561
C 1.6912 1.1226 -0.7976
F 2.6053 1.3074 0.1510
F 2.2603 0.4466 -1.7918
F 1.3455 2.3248 -1.2690
N 0.7518 -0.8233 0.2306
H -0.8845 -3.0455 1.5059
H -2.8143 0.4977 0.2808
H -0.9672 1.9248 -0.6782

## Oc1nccc(S)n1

- 1: H9-O1-C2-N3 0°; C5-C6-S7-H12 179° | 0.00
- 2: H9-O1-C2-N3 180°; C5-C6-S7-H12 179° | 0.53
- 3: H9-O1-C2-N3 180°; C5-C6-S7-H12 0° | 1.23

12
Oc1nccc(S)n1 conformer 1, 0.00 kcal/mol
O 1.6464 -1.1162 -1.6968
C 0.8517 -0.6440 -0.7313
N 0.9171 -1.2437 0.4523
C 0.1058 -0.7400 1.3883
C -0.7405 0.3244 1.1537
C -0.7073 0.8603 -0.1359
S -1.7456 2.2145 -0.5271
N 0.0866 0.3828 -1.0891
H 2.1386 -1.8462 -1.3053
H 0.1448 -1.2154 2.3593
H -1.3880 0.7197 1.9203
H -1.3095 2.3038 -1.7883

12
Oc1nccc(S)n1 conformer 2, 0.53 kcal/mol
O 1.6417 -2.0223 -0.4307
C 0.6983 -1.0771 -0.3725
N -0.2804 -1.1878 -1.2574
C -1.2105 -0.2326 -1.1800
C -1.1725 0.7973 -0.2584
C -0.0865 0.7961 0.6151
S 0.0541 2.0595 1.8193
N 0.8570 -0.1409 0.5659
H 2.2784 -1.8132 0.2609
H -2.0214 -0.3023 -1.8929
H -1.9380 1.5558 -0.2161
H 1.1799 1.5676 2.3468

12
Oc1nccc(S)n1 conformer 3, 1.23 kcal/mol
O 0.4447 -2.6683 0.7421
C 0.3507 -1.3606 0.4844
N 1.2174 -0.5864 1.1204
C 1.1019 0.7154 0.8489
C 0.1627 1.2356 -0.0237
C -0.6859 0.3101 -0.6283
S -1.9435 0.7343 -1.7717
N -0.5980 -0.9934 -0.3771
H -0.2414 -3.0973 0.2193
H 1.7987 1.3679 1.3587
H 0.0967 2.2933 -0.2207
H -1.7040 2.0493 -1.7522

## Sc1nccc(-c2ccccc2)n1

- 1: H14-S1-C2-N3 0°; C5-C6-C7-C8 159° | 0.00
- 2: H14-S1-C2-N3 180°; C5-C6-C7-C8 156° | 0.17

## C#Cc1cc(-c2ccccc2)nc(C(=O)O)n1

- 1: C4-C5-C6-C7 164°; N12-C13-C14-O15 1°; C13-C14-O16-H25 0°; hydrogen bond O16-H···N17 1.97 Å | 0.00
- 2: C4-C5-C6-C7 -153°; N12-C13-C14-O15 -178°; C13-C14-O16-H25 0°; hydrogen bond O16-H···N12 1.97 Å | 1.13
- 3: C4-C5-C6-C7 -162°; N12-C13-C14-O15 -5°; C13-C14-O16-H25 180° | 2.98
- 4: C4-C5-C6-C7 0°; N12-C13-C14-O15 179°; C13-C14-O16-H25 -180° | 3.33

## C#Cc1cc(C(=O)OC)nc(SC)n1

- 1: C4-C5-C6-O7 0°; C5-C6-O8-C9 180°; N10-C11-S12-C13 0° | 0.00
- 2: C4-C5-C6-O7 0°; C5-C6-O8-C9 -180°; N10-C11-S12-C13 -180° | 0.05
- 3: C4-C5-C6-O7 180°; C5-C6-O8-C9 180°; N10-C11-S12-C13 0° | 0.79
- 4: C4-C5-C6-O7 180°; C5-C6-O8-C9 180°; N10-C11-S12-C13 -180° | 1.36

## C#Cc1cc(C=C)nc(N(C)C)n1

- 1: C4-C5-C6-C7 -178°; N8-C9-N10-C11 -168° | 0.00
- 2: C4-C5-C6-C7 0°; N8-C9-N10-C11 12° | 0.65